Calculated geometry and vibrations (gas phase, Å, at the energy minimum):

COc1cc(C(C)=O)[nH]n1, C6H8N2O2

18
COc1cc(C(C)=O)[nH]n1
C 0.6730 3.5176 0.0862
C 0.2396 -3.2431 0.0066
C -0.4825 -0.8080 -0.0533
C -0.8621 -2.2288 -0.1038
H -0.0261 3.6609 0.9081
H 0.9544 -3.1054 -0.8045
C 0.7300 -0.1557 0.0730
O -2.0327 -2.5355 -0.2307
H 0.7775 -3.1084 0.9447
N -0.9304 1.3933 -0.0800
N -1.4309 0.1471 -0.1409
O 1.2539 2.2176 0.1424
H 1.7120 -0.5811 0.1662
H -0.1847 -4.2407 -0.0383
H 0.1458 3.6610 -0.8553
H -2.4176 -0.0102 -0.2365
C 0.3794 1.2073 0.0486
H 1.5015 4.2122 0.1673

Frequencies (harmonic, cm-1): 75, 78, 114, 136, 156, 200, 256, 354, 357, 422, 504, 576, 586, 629, 695, 702, 726, 798, 964, 987, 1024, 1048, 1062, 1134, 1187, 1191, 1233, 1237, 1330, 1398, 1431, 1464, 1475, 1483, 1496, 1502, 1513, 1550, 1608, 1740, 3049, 3050, 3121, 3125, 3169, 3170, 3280, 3676
Zero-point energy: 88.7 kcal/mol
Entropy at 298.15 K (vibrations below 60 cm^-1 counted as 60): 409.2 J/(mol K)
Rotational constants (GHz): 4.208, 0.720, 0.620

CO[C@@](O)(CBr)[S@@](C)=O, C4H9BrO3S

18
CO[C@@](O)(CBr)[S@@](C)=O
H -1.4950 2.1404 0.2174
H 1.3823 1.3208 1.2039
C -0.8549 -0.7853 1.4144
H 2.4828 -1.4199 -1.8685
H 1.3944 0.0012 -1.9931
S 1.6829 -0.7961 0.2232
H -1.8452 1.7347 -1.4779
H -1.7292 -0.2389 1.7538
O -0.4808 0.5299 -0.6135
H -0.3123 -1.1779 2.2668
Br -1.4820 -2.3009 0.3870
C 0.0542 0.1121 0.5956
C -1.6547 1.3290 -0.4902
O 2.6779 0.2957 0.4676
C 1.5428 -0.9771 -1.5485
H 0.7084 -1.6391 -1.7672
H -2.5079 0.7218 -0.1838
O 0.4363 1.1495 1.4129

Frequencies (harmonic, cm-1): 51, 63, 94, 137, 189, 214, 218, 262, 296, 329, 343, 363, 401, 448, 587, 646, 666, 711, 737, 839, 951, 965, 979, 1051, 1091, 1127, 1156, 1182, 1223, 1232, 1272, 1335, 1452, 1455, 1459, 1468, 1479, 1511, 1519, 3035, 3060, 3111, 3118, 3161, 3164, 3182, 3185, 3422
Zero-point energy: 85.7 kcal/mol
Entropy at 298.15 K (vibrations below 60 cm^-1 counted as 60): 441.1 J/(mol K)
Rotational constants (GHz): 1.362, 0.699, 0.592